Relaxed molecules: calculated positions (Å); atoms in the order of the SMILES, hydrogens last

NC(=O)/C=C\[C@H]1C[C@H]1C(N)=O:

Bonds of each atom but hydrogen, with their lengths:
N1: C2 1.362, H12 1.001, H13 1.004
C2: N1 1.362, O3 1.222, C4 1.483
O3: C2 1.222
C4: C2 1.483, C5 1.340, H14 1.083
C5: C4 1.340, C6 1.480, H15 1.083
C6: C5 1.480, C7 1.498, C8 1.520, H16 1.080
C7: C6 1.498, C8 1.492, H17 1.081, H18 1.079
C8: C6 1.520, C7 1.492, C9 1.494, H19 1.080
C9: C8 1.494, N10 1.364, O11 1.218
N10: C9 1.364, H20 1.005, H21 1.008
O11: C9 1.218

Angles: N1–C2–O3 122°, N1–C2–C4 114°, O3–C2–C4 124°, C2–C4–C5 124°, C4–C5–C6 125°, C5–C6–C7 120°, C5–C6–C8 119°, C7–C6–C8 59°, C6–C7–C8 61°, C6–C8–C7 60°, C6–C8–C9 115°, C7–C8–C9 119°, C8–C9–N10 113°, C8–C9–O11 124°, N10–C9–O11 123°

atom	x (Å)	y (Å)	z (Å)
N1	-0.252	-2.057	-2.701
C2	-0.007	-1.139	-1.725
O3	1.124	-0.737	-1.494
C4	-1.209	-0.728	-0.959
C5	-1.269	0.370	-0.194
C6	-0.194	1.378	-0.053
C7	-0.200	2.324	1.109
C8	0.809	1.225	1.079
C9	0.610	0.030	1.954
N10	1.455	-0.998	1.654
O11	-0.229	-0.027	2.835
H12	-1.187	-2.277	-2.982
H13	0.511	-2.315	-3.300
H14	-2.074	-1.377	-1.015
H15	-2.178	0.539	0.370
H16	0.250	1.710	-0.980
H17	-0.991	2.201	1.836
H18	0.149	3.333	0.951
H19	1.832	1.450	0.817
H20	1.238	-1.878	2.089
H21	1.813	-1.028	0.712

CC(C)(C)NC(=O)NBr:

Bonds of each atom but hydrogen, with their lengths:
C1: C2 1.522, H10 1.088, H11 1.090, H12 1.092
C2: C1 1.522, C3 1.526, C4 1.526, N5 1.471
C3: C2 1.526, H13 1.086, H14 1.089, H15 1.090
C4: C2 1.526, H16 1.090, H17 1.090, H18 1.088
N5: C2 1.471, C6 1.344, H19 1.005
C6: N5 1.344, O7 1.218, N8 1.416
O7: C6 1.218
N8: C6 1.416, Br9 1.874, H20 1.012
Br9: N8 1.874

Angles: C1–C2–C3 110°, C1–C2–C4 110°, C1–C2–N5 106°, C3–C2–C4 111°, C3–C2–N5 110°, C4–C2–N5 110°, C2–N5–C6 124°, N5–C6–O7 126°, N5–C6–N8 116°, O7–C6–N8 117°, C6–N8–Br9 119°

atom	x (Å)	y (Å)	z (Å)
C1	-1.496	1.027	0.764
C2	-0.591	-0.098	0.281
C3	-1.265	-0.847	-0.865
C4	-0.275	-1.046	1.434
N5	0.641	0.551	-0.193
C6	1.693	-0.110	-0.706
O7	1.766	-1.312	-0.888
N8	2.851	0.661	-0.971
Br9	2.656	2.451	-1.490
H10	-2.432	0.613	1.134
H11	-1.726	1.716	-0.049
H12	-1.026	1.584	1.577
H13	-0.614	-1.627	-1.248
H14	-2.188	-1.302	-0.508
H15	-1.508	-0.160	-1.675
H16	-1.194	-1.511	1.790
H17	0.180	-0.499	2.260
H18	0.408	-1.827	1.108
H19	0.724	1.545	-0.073
H20	3.393	0.187	-1.682

CC/C=C/[C@H](C=O)C(C)(C)C:

Bonds of each atom but hydrogen, with their lengths:
C1: C2 1.527, H12 1.088, H13 1.090, H14 1.089
C2: C1 1.527, C3 1.495, H15 1.093, H16 1.091
C3: C2 1.495, C4 1.334, H17 1.087
C4: C3 1.334, C5 1.502, H18 1.085
C5: C4 1.502, C6 1.512, C8 1.557, H19 1.093
C6: C5 1.512, O7 1.208, H20 1.107
O7: C6 1.208
C8: C5 1.557, C9 1.529, C10 1.526, C11 1.528
C9: C8 1.529, H21 1.089, H22 1.091, H23 1.092
C10: C8 1.526, H24 1.088, H25 1.092, H26 1.090
C11: C8 1.528, H27 1.090, H28 1.091, H29 1.090

Angles: C1–C2–C3 112°, C2–C3–C4 125°, C3–C4–C5 124°, C4–C5–C6 108°, C4–C5–C8 114°, C6–C5–C8 111°, C5–C6–O7 124°, C5–C8–C9 112°, C5–C8–C10 109°, C5–C8–C11 109°, C9–C8–C10 109°, C9–C8–C11 109°, C10–C8–C11 109°

atom	x (Å)	y (Å)	z (Å)
C1	-1.220	-2.373	-3.340
C2	-1.677	-1.829	-1.988
C3	-0.830	-0.684	-1.533
C4	-0.088	-0.681	-0.425
C5	0.783	0.466	0.001
C6	2.219	-0.006	0.001
O7	3.126	0.576	-0.544
C8	0.391	1.079	1.377
C9	0.473	0.052	2.507
C10	-1.038	1.606	1.283
C11	1.331	2.243	1.686
H12	-0.201	-2.749	-3.277
H13	-1.866	-3.184	-3.675
H14	-1.241	-1.592	-4.099
H15	-2.716	-1.500	-2.069
H16	-1.651	-2.621	-1.238
H17	-0.816	0.195	-2.173
H18	-0.090	-1.564	0.206
H19	0.720	1.264	-0.743
H20	2.411	-0.956	0.535
H21	-0.207	-0.783	2.345
H22	0.196	0.525	3.450
H23	1.483	-0.345	2.624
H24	-1.744	0.805	1.073
H25	-1.125	2.350	0.489
H26	-1.322	2.079	2.223
H27	1.026	2.731	2.612
H28	1.309	2.984	0.886
H29	2.363	1.913	1.804

CS[C@H](NCCO)C(=O)O:

Bonds of each atom but hydrogen, with their lengths:
C1: S2 1.801, H11 1.089, H12 1.087, H13 1.087
S2: C1 1.801, C3 1.849
C3: S2 1.849, N4 1.429, C8 1.506, H14 1.090
N4: C3 1.429, C5 1.452, H15 1.013
C5: N4 1.452, C6 1.513, H16 1.092, H17 1.096
C6: C5 1.513, O7 1.424, H18 1.089, H19 1.091
O7: C6 1.424, H20 0.957
C8: C3 1.506, O9 1.204, O10 1.341
O9: C8 1.204
O10: C8 1.341, H21 0.966

Angles: C1–S2–C3 100°, S2–C3–N4 117°, S2–C3–C8 106°, N4–C3–C8 109°, C3–N4–C5 116°, N4–C5–C6 109°, C5–C6–O7 111°, C3–C8–O9 124°, C3–C8–O10 113°, O9–C8–O10 124°

atom	x (Å)	y (Å)	z (Å)
C1	2.037	-1.299	-0.192
S2	2.078	0.411	-0.757
C3	0.277	0.680	-1.075
N4	-0.629	0.359	-0.017
C5	-0.335	0.966	1.269
C6	-1.462	0.671	2.235
O7	-1.647	-0.731	2.398
C8	-0.072	-0.154	-2.280
O9	-0.450	-1.296	-2.220
O10	0.117	0.505	-3.433
H11	1.428	-1.400	0.705
H12	3.064	-1.558	0.052
H13	1.669	-1.964	-0.969
H14	0.221	1.739	-1.326
H15	-0.695	-0.648	0.069
H16	-0.248	2.046	1.136
H17	0.613	0.612	1.690
H18	-1.216	1.073	3.217
H19	-2.383	1.141	1.888
H20	-2.291	-1.023	1.753
H21	-0.072	-0.123	-4.142

C[C@H](OS(C)(=O)=O)N(C)C:

Bonds of each atom but hydrogen, with their lengths:
C1: C2 1.509, H11 1.086, H12 1.087, H13 1.087
C2: C1 1.509, O3 1.523, N8 1.403, H14 1.087
O3: C2 1.523, S4 1.565
S4: O3 1.565, C5 1.759, O6 1.430, O7 1.425
C5: S4 1.759, H15 1.085, H16 1.087, H17 1.086
O6: S4 1.430
O7: S4 1.425
N8: C2 1.403, C9 1.455, C10 1.456
C9: N8 1.455, H18 1.089, H19 1.096, H20 1.086
C10: N8 1.456, H21 1.087, H22 1.087, H23 1.097

Angles: C1–C2–O3 103°, C1–C2–N8 115°, O3–C2–N8 112°, C2–O3–S4 121°, O3–S4–C5 100°, O3–S4–O6 110°, O3–S4–O7 109°, C5–S4–O6 109°, C5–S4–O7 108°, O6–S4–O7 119°, C2–N8–C9 116°, C2–N8–C10 114°, C9–N8–C10 111°

atom	x (Å)	y (Å)	z (Å)
C1	1.338	-1.719	0.222
C2	0.823	-0.364	-0.197
O3	-0.367	-0.140	0.726
S4	-0.667	1.269	1.338
C5	-0.866	0.832	3.030
O6	0.486	2.104	1.204
O7	-1.925	1.727	0.850
N8	0.467	-0.253	-1.550
C9	-0.539	-1.192	-2.021
C10	0.162	1.107	-1.970
H11	0.553	-2.469	0.186
H12	2.150	-2.015	-0.438
H13	1.708	-1.665	1.243
H14	1.520	0.432	0.051
H15	-1.659	0.095	3.103
H16	0.075	0.436	3.402
H17	-1.139	1.740	3.559
H18	-0.632	-1.080	-3.100
H19	-1.519	-1.009	-1.566
H20	-0.237	-2.215	-1.816
H21	0.140	1.141	-3.056
H22	0.935	1.782	-1.611
H23	-0.806	1.454	-1.589

N#CC(=O)CCl:

Bonds of each atom but hydrogen, with their lengths:
N1: C2 1.157
C2: N1 1.157, C3 1.475
C3: C2 1.475, O4 1.202, C5 1.509
O4: C3 1.202
C5: C3 1.509, Cl6 1.773, H7 1.083, H8 1.088
Cl6: C5 1.773

Angles: N1–C2–C3 178°, C2–C3–O4 121°, C2–C3–C5 116°, O4–C3–C5 123°, C3–C5–Cl6 110°

atom	x (Å)	y (Å)	z (Å)
N1	-0.865	0.821	2.368
C2	-0.270	0.688	1.385
C3	0.455	0.558	0.107
O4	1.386	1.274	-0.147
C5	-0.071	-0.490	-0.842
Cl6	-0.157	-2.057	-0.017
H7	0.600	-0.565	-1.689
H8	-1.076	-0.226	-1.165